One bond to hydrogen stretched or pressed, calculated positions (Å) and forces (eV/Å, ±0.009). Atoms in the order of the SMILES, hydrogens last

molecule,bond,relaxed length (Å),length (Å),"force on H, away from its neighbour (eV/Å)",energy above the relaxed shape (eV)
C[S@](=O)/C=C/C=C/C=C\F,C4–H14,1.084,0.953,6.634,0.380
CP(C)/C=C/CCl,C3–H12,1.089,1.415,-4.492,0.989
Cc1ccc([C@H]2C=CCC[C@@H]2N)cc1,C13–H30,1.083,0.996,3.863,0.154

**C[S@](=O)/C=C/C=C/C=C\F**

atom,x (Å),y (Å),z (Å),Fx (eV/Å),Fy (eV/Å),Fz (eV/Å)
C1,2.611,0.080,3.028,0.020,-0.007,0.020
S2,0.866,-0.351,3.108,-0.024,-0.067,-0.054
O3,0.767,-1.796,2.801,0.000,0.003,0.017
C4,0.386,0.535,1.652,-0.529,-6.437,-0.293
C5,-0.136,-0.135,0.616,0.030,-0.123,0.088
C6,-0.622,0.496,-0.589,-0.011,-0.019,-0.034
C7,-1.132,-0.205,-1.621,0.013,0.051,0.020
C8,-1.624,0.413,-2.831,-0.007,-0.014,-0.008
C9,-2.136,-0.260,-3.863,0.005,0.010,0.009
F10,-2.230,-1.597,-3.849,-0.002,0.001,-0.003
H11,3.091,-0.380,3.889,-0.006,0.004,-0.005
H12,3.016,-0.322,2.102,0.001,0.003,-0.015
H13,2.720,1.162,3.072,-0.002,0.005,-0.001
H14,0.458,1.485,1.690,0.521,6.608,0.279
H15,-0.194,-1.216,0.696,-0.009,-0.006,-0.021
H16,-0.567,1.578,-0.653,-0.002,0.019,-0.005
H17,-1.184,-1.284,-1.554,-0.003,-0.023,0.003
H18,-1.587,1.490,-2.927,0.002,-0.007,0.005
H19,-2.513,0.176,-4.775,0.002,0.000,0.000

**CP(C)/C=C/CCl**

atom,x (Å),y (Å),z (Å),Fx (eV/Å),Fy (eV/Å),Fz (eV/Å)
C1,0.254,1.844,1.523,0.011,0.027,-0.038
P2,1.039,0.931,0.133,0.164,0.202,0.082
C3,2.045,-0.250,1.119,2.693,1.885,1.598
C4,-0.339,-0.173,-0.289,0.030,-0.075,0.054
C5,-0.762,-0.335,-1.546,0.014,-0.007,0.014
C6,-1.894,-1.226,-1.917,-0.032,-0.004,0.009
Cl7,-1.337,-2.518,-3.032,0.007,0.007,0.006
H8,-0.212,1.169,2.241,-0.007,-0.014,0.022
H9,-0.500,2.527,1.133,0.001,-0.009,0.001
H10,1.014,2.434,2.036,-0.007,-0.020,-0.015
H11,2.482,-0.996,0.456,0.250,0.114,0.110
H12,3.100,0.451,1.750,-3.340,-2.249,-1.991
H13,1.450,-0.755,1.882,0.209,0.131,0.165
H14,-0.829,-0.728,0.510,-0.016,-0.002,-0.001
H15,-0.276,0.196,-2.356,0.011,0.007,-0.006
H16,-2.320,-1.718,-1.047,0.008,0.008,-0.015
H17,-2.673,-0.690,-2.453,0.005,0.000,0.003

**Cc1ccc([C@H]2C=CCC[C@@H]2N)cc1**

atom,x (Å),y (Å),z (Å),Fx (eV/Å),Fy (eV/Å),Fz (eV/Å)
C1,0.975,1.449,4.450,-0.002,0.009,0.013
C2,0.612,0.857,3.118,0.017,-0.035,0.019
C3,-0.040,1.621,2.148,-0.003,0.004,-0.003
C4,-0.403,1.070,0.927,-0.008,-0.003,-0.032
C5,-0.124,-0.266,0.632,-0.010,0.113,0.057
C6,-0.473,-0.850,-0.717,0.018,-0.037,0.023
C7,-1.883,-0.512,-1.127,-0.020,0.000,-0.001
C8,-2.238,-0.196,-2.375,0.040,-0.012,0.013
C9,-1.271,-0.165,-3.523,-0.032,0.008,0.008
C10,0.048,-0.835,-3.160,0.035,0.000,0.012
C11,0.522,-0.388,-1.787,0.012,0.002,-0.026
N12,1.833,-0.965,-1.504,-0.039,-0.007,-0.005
C13,0.528,-1.029,1.598,-0.789,3.532,0.695
C14,0.891,-0.475,2.822,-0.023,0.115,0.001
H15,1.302,2.483,4.344,-0.006,-0.012,0.004
H16,1.776,0.885,4.925,-0.012,0.009,-0.005
H17,0.117,1.442,5.125,0.017,0.003,-0.010
H18,-0.266,2.660,2.355,0.003,-0.006,-0.001
H19,-0.912,1.681,0.192,-0.003,0.004,0.006
H20,-0.371,-1.938,-0.643,-0.007,0.015,-0.011
H21,-2.633,-0.528,-0.345,0.004,-0.003,-0.011
H22,-3.272,0.050,-2.583,-0.026,0.004,-0.005
H23,-1.099,0.873,-3.821,0.010,0.012,-0.002
H24,-1.717,-0.655,-4.389,-0.002,-0.005,-0.010
H25,-0.068,-1.921,-3.143,-0.006,0.001,0.001
H26,0.810,-0.604,-3.907,-0.009,-0.006,0.004
H27,0.530,0.713,-1.769,0.000,-0.009,0.003
H28,2.160,-0.656,-0.597,0.012,0.009,0.013
H29,2.507,-0.643,-2.186,0.012,0.006,-0.006
H30,0.739,-1.983,1.404,0.816,-3.702,-0.745
H31,1.400,-1.088,3.556,-0.001,-0.010,0.001